**Calculated geometry (gas phase, Å, at the energy minimum)**

C=CC/C=C/C=C\C=C/C(C)=O, C11H14O:

26
C=CC/C=C/C=C\C=C/C(C)=O C11H14O
C 0.79 -1.94 3.98
H -1.62 1.30 -5.62
H -3.17 1.29 -4.78
O -1.22 2.94 -3.04
H -0.29 -1.84 3.89
C -1.21 0.56 -2.97
H 0.74 -2.17 6.07
C 0.55 1.00 0.29
H 0.92 1.82 0.90
C -1.51 1.88 -3.56
H 2.41 -2.22 5.29
H 1.70 0.36 2.60
C 1.34 -2.12 5.18
C -0.57 0.32 -1.80
H 1.24 -2.63 2.00
H -1.54 -0.30 -3.55
H -2.42 2.85 -5.24
C 1.56 -1.84 2.69
H 2.62 -2.00 2.90
H 0.41 -1.19 0.31
C -0.04 1.30 -0.88
H -0.14 2.34 -1.16
C 1.36 -0.51 2.04
C -2.23 1.84 -4.89
H -0.45 -0.72 -1.53
C 0.76 -0.32 0.86

Rotational constants (GHz): 4.123, 0.230, 0.224

C=CC/C=C/C=C/C=C/C(C)C, C12H18:

30
C=CC/C=C/C=C/C=C/C(C)C C12H18
H 0.63 -2.32 3.98
H 3.42 -0.23 -5.58
H -0.13 -1.93 5.53
C -0.70 -0.61 3.90
C 0.21 0.68 -0.82
H -1.82 -0.07 5.69
C 1.55 0.73 -5.44
H 1.45 0.82 -6.51
H -0.49 0.67 -4.83
H -1.07 -2.71 4.25
H -1.71 -1.34 2.08
H 1.00 1.34 -0.49
C 0.40 1.27 -4.63
C 2.64 0.14 -4.93
H 0.55 0.70 1.85
H 0.10 0.10 4.10
H -2.80 -0.80 4.42
H 0.17 2.27 -5.00
C -1.97 -0.12 4.61
H 2.77 0.02 -3.87
H 1.45 1.98 -2.82
C -0.03 0.62 -2.25
H -2.26 0.87 4.25
C -0.47 -0.03 0.09
C -0.23 0.03 1.52
C -0.92 -0.67 2.43
H -1.26 -0.70 -0.25
C -0.29 -1.98 4.45
C 0.65 1.32 -3.16
H -0.82 -0.05 -2.58

Rotational constants (GHz): 3.415, 0.208, 0.201